Conformers (calculated, gas phase, atoms numbered as in the SMILES, hydrogens last, ±0.4 kJ/mol)

**N#C[C@@H]1C(=O)N[C@@H]1CC(=O)O**

conformer: shape | ΔE (kJ/mol)
- 1: N6-C7-C8-C9 65°; C7-C8-C9-O10 -7°; C8-C9-O11-H17 179° | 0.00
- 2: N6-C7-C8-C9 -173°; C7-C8-C9-O10 -4°; C8-C9-O11-H17 -179° | 4.97
- 3: N6-C7-C8-C9 74°; C7-C8-C9-O10 143°; C8-C9-O11-H17 -178° | 9.65
- 4: N6-C7-C8-C9 -180°; C7-C8-C9-O10 -163°; C8-C9-O11-H17 177° | 13.00

**N#C[C@@H]1C(=O)N[C@H]1CC(=O)O**

- 1: N6-C7-C8-C9 -64°; C7-C8-C9-O10 6°; C8-C9-O11-H17 -179° | 0.00
- 2: N6-C7-C8-C9 170°; C7-C8-C9-O10 -13°; C8-C9-O11-H17 178° | 8.55
- 3: N6-C7-C8-C9 -73°; C7-C8-C9-O10 -153°; C8-C9-O11-H17 179° | 8.71
- 4: N6-C7-C8-C9 177°; C7-C8-C9-O10 121°; C8-C9-O11-H17 178° | 10.91

**N#C[C@@H]1C(=O)N[C@@H]1CCO**

- 1: N6-C7-C8-C9 76°; C7-C8-C9-O10 -58°; C8-C9-O10-H18 -176° | 0.00
- 2: N6-C7-C8-C9 71°; C7-C8-C9-O10 -61°; C8-C9-O10-H18 -74° | 2.36
- 3: N6-C7-C8-C9 -178°; C7-C8-C9-O10 -61°; C8-C9-O10-H18 179° | 4.05

**N#C[C@@H]1C(=O)N[C@H]1CCO**

- 1: N6-C7-C8-C9 176°; C7-C8-C9-O10 -63°; C8-C9-O10-H18 171° | 0.00
- 2: N6-C7-C8-C9 -71°; C7-C8-C9-O10 60°; C8-C9-O10-H18 76° | 0.13
- 3: N6-C7-C8-C9 174°; C7-C8-C9-O10 63°; C8-C9-O10-H18 -172° | 2.97
- 4: N6-C7-C8-C9 -66°; C7-C8-C9-O10 -56°; C8-C9-O10-H18 -72° | 4.36

**N#C[C@@H]1C(=O)N[C@H]1O**

- 1: N6-C7-O8-H12 45° | 0.00
- 2: N6-C7-O8-H12 -160° | 3.11
- 3: N6-C7-O8-H12 -102° | 3.81

**N#C[C@@H]1NC(=O)[C@@H]1C1CC1**

- 1: C5-C7-C8-C9 45° | 0.00
- 2: C5-C7-C8-C9 167° | 3.09
- 3: C5-C7-C8-C9 -69° | 15.12